Computed reaction energies (gas phase, 298.15 K, ±0.02 eV)

{"reaction": "CCCSCC(C)C + ClCl (chlorine) → CCC(Cl)SCC(C)C + Cl (hydrogen chloride)", "type": "chlorination of a saturated carbon", "delta_h_ev": -1.327, "delta_g_ev": -1.303, "log10_k": 22.0}
{"reaction": "CCCSCC(C)C + OO (hydrogen peroxide) → CCCS(=O)CC(C)C + O (water)", "type": "oxidation of the sulfur atom with hydrogen peroxide", "delta_h_ev": -2.294, "delta_g_ev": -2.259, "log10_k": 38.2}
{"reaction": "CCCSCC(C)C + ClCl (chlorine) → CCCSC(Cl)C(C)C + Cl (hydrogen chloride)", "type": "chlorination of a saturated carbon", "delta_h_ev": -1.315, "delta_g_ev": -1.287, "log10_k": 21.8}
{"reaction": "CCCSCC(C)C + C (methane) → CCC (propane) + CSCC(C)C", "type": "exchange of groups with methane", "delta_h_ev": 0.145, "delta_g_ev": 0.052, "log10_k": -0.9}
{"reaction": "CCCSCC(C)C + C (methane) → CC (ethane) + CCSCC(C)C", "type": "exchange of groups with methane", "delta_h_ev": 0.122, "delta_g_ev": 0.073, "log10_k": -1.2}
{"reaction": "CCCSCC(F)(F)F + ClCl (chlorine) → FC(F)(F)CSCCCCl + Cl (hydrogen chloride)", "type": "chlorination of a saturated carbon", "delta_h_ev": -1.248, "delta_g_ev": -1.197, "log10_k": 20.2}
{"reaction": "CCCSCC(F)(F)F + C (methane) → CCC (propane) + CSCC(F)(F)F", "type": "exchange of groups with methane", "delta_h_ev": 0.139, "delta_g_ev": 0.058, "log10_k": -1.0}
{"reaction": "CCCSCC(F)(F)F + OO (hydrogen peroxide) → CCCS(=O)CC(F)(F)F + O (water)", "type": "oxidation of the sulfur atom with hydrogen peroxide", "delta_h_ev": -2.130, "delta_g_ev": -2.080, "log10_k": 35.2}
{"reaction": "CCCSCC(F)(F)F + ClCl (chlorine) → CC(Cl)CSCC(F)(F)F + Cl (hydrogen chloride)", "type": "chlorination of a saturated carbon", "delta_h_ev": -1.346, "delta_g_ev": -1.304, "log10_k": 22.0}
{"reaction": "CCCSCC(F)(F)F + C (methane) → CC(F)(F)F + CCCSC", "type": "exchange of groups with methane", "delta_h_ev": -0.012, "delta_g_ev": -0.100, "log10_k": 1.7}
{"reaction": "CCCSCC1CC1 + C (methane) → CCC (propane) + CSCC1CC1", "type": "exchange of groups with methane", "delta_h_ev": 0.156, "delta_g_ev": 0.075, "log10_k": -1.3}
{"reaction": "CCCSCC1CC1 + [H][H] (hydrogen) → CCCCSCCC", "type": "opening of the three-membered ring with hydrogen", "delta_h_ev": -1.533, "delta_g_ev": -1.235, "log10_k": 20.9}
{"reaction": "CCCSCC1CC1 + ClCl (chlorine) → CC(Cl)CSCC1CC1 + Cl (hydrogen chloride)", "type": "chlorination of a saturated carbon", "delta_h_ev": -1.360, "delta_g_ev": -1.326, "log10_k": 22.4}
{"reaction": "CCCSCC1CC1 + OO (hydrogen peroxide) → CCCS(=O)CC1CC1 + O (water)", "type": "oxidation of the sulfur atom with hydrogen peroxide", "delta_h_ev": -2.273, "delta_g_ev": -2.237, "log10_k": 37.8}
{"reaction": "CCCSCC1CC1 + ClCl (chlorine) → CCCSCC1CC1Cl + Cl (hydrogen chloride)", "type": "chlorination of a saturated carbon", "delta_h_ev": -1.245, "delta_g_ev": -1.211, "log10_k": 20.5}
{"reaction": "CCCSCC1CC1 + [H][H] (hydrogen) → CCCSCC(C)C", "type": "opening of the three-membered ring with hydrogen", "delta_h_ev": -1.626, "delta_g_ev": -1.276, "log10_k": 21.6}
{"reaction": "CCCSCC1CO1 + C (methane) → CC1CO1 (methyloxirane) + CCCSC", "type": "exchange of groups with methane", "delta_h_ev": 0.164, "delta_g_ev": 0.052, "log10_k": -0.9}
{"reaction": "CCCSCC1CO1 + OO (hydrogen peroxide) → CCCS(=O)CC1CO1 + O (water)", "type": "oxidation of the sulfur atom with hydrogen peroxide", "delta_h_ev": -2.238, "delta_g_ev": -2.188, "log10_k": 37.0}
{"reaction": "CCCSCC1CO1 + ClCl (chlorine) → CCCSCC1OC1Cl + Cl (hydrogen chloride)", "type": "chlorination of a saturated carbon", "delta_h_ev": -1.326, "delta_g_ev": -1.286, "log10_k": 21.7}
{"reaction": "CCCSCC1CO1 + O (water) → CCCSCC(O)CO", "type": "opening of the epoxide with water", "delta_h_ev": -1.025, "delta_g_ev": -0.563, "log10_k": 9.5}
{"reaction": "CCCSCC1CO1 + ClCl (chlorine) → CCCSCC1(Cl)CO1 + Cl (hydrogen chloride)", "type": "chlorination of a saturated carbon", "delta_h_ev": -1.360, "delta_g_ev": -1.316, "log10_k": 22.2}
{"reaction": "CCCSCCN + C (methane) → CCCSC + CCN (ethylamine)", "type": "exchange of groups with methane", "delta_h_ev": 0.163, "delta_g_ev": 0.052, "log10_k": -0.9}
{"reaction": "CCCSCCN + ClCl (chlorine) → NCCSCCCCl + Cl (hydrogen chloride)", "type": "chlorination of a saturated carbon", "delta_h_ev": -1.256, "delta_g_ev": -1.219, "log10_k": 20.6}
{"reaction": "CCCSCCN + ClCl (chlorine) → CCCSC(Cl)CN + Cl (hydrogen chloride)", "type": "chlorination of a saturated carbon", "delta_h_ev": -1.310, "delta_g_ev": -1.288, "log10_k": 21.8}
{"reaction": "CCCSCCN + OO (hydrogen peroxide) → CCCS(=O)CCN + O (water)", "type": "oxidation of the sulfur atom with hydrogen peroxide", "delta_h_ev": -2.287, "delta_g_ev": -2.227, "log10_k": 37.6}
{"reaction": "CCCSCCO + ClCl (chlorine) → CCCSCC(O)Cl + Cl (hydrogen chloride)", "type": "chlorination of a saturated carbon", "delta_h_ev": -1.474, "delta_g_ev": -1.435, "log10_k": 24.3}
{"reaction": "CCCSCCO + ClCl (chlorine) → CCC(Cl)SCCO + Cl (hydrogen chloride)", "type": "chlorination of a saturated carbon", "delta_h_ev": -1.284, "delta_g_ev": -1.239, "log10_k": 20.9}
{"reaction": "CCCSCCO → CCCSCC=O + [H][H] (hydrogen)", "type": "loss of hydrogen from the alcohol", "delta_h_ev": 0.761, "delta_g_ev": 0.382, "log10_k": -6.5}
{"reaction": "CCCSCCO + C (methane) → CCC (propane) + CSCCO", "type": "exchange of groups with methane", "delta_h_ev": 0.135, "delta_g_ev": 0.071, "log10_k": -1.2}
{"reaction": "CCCSCCO + OO (hydrogen peroxide) → CCCS(=O)CCO + O (water)", "type": "oxidation of the sulfur atom with hydrogen peroxide", "delta_h_ev": -2.325, "delta_g_ev": -2.235, "log10_k": 37.8}
{"reaction": "CCCSCCO → C=CSCCC + O (water)", "type": "loss of water", "delta_h_ev": 0.388, "delta_g_ev": -0.093, "log10_k": 1.6}
{"reaction": "CCCSCCO + C (methane) → CC (ethane) + CCSCCO", "type": "exchange of groups with methane", "delta_h_ev": 0.118, "delta_g_ev": 0.080, "log10_k": -1.4}